Isomers (calculated, isolated molecules, 298.15 K)

C4H6FNO2 (±1.5 kJ/mol):

isomer,ΔH relative to the lowest isomer listed (kJ/mol)
CC(=O)NCC(=O)F,0.0
COC(=O)CC(=N)F,76.3
CC(=O)C[C@H](F)N=O,309.1

C8H10F2O3 (±1 kJ/mol):

isomer,ΔH relative to the lowest isomer listed (kJ/mol)
C=C(CO/C=C/C(F)F)OC(C)=O,0.0
C=C(CO/C=C\C(F)F)OC(C)=O,3.3

C8H7N3 (±2 kJ/mol):

isomer,ΔH relative to the lowest isomer listed (kJ/mol)
c1cc(-c2cnc[nH]2)ccn1,0.0
N#CCc1ccc(CC#N)[nH]1,53.4
N#CCC(=N)c1ccncc1,67.2
N#CC(=N)Cc1ccncc1,78.5
N#CC/N=C/c1ccncc1,95.3
C=CCc1nccc(C#N)n1,97.1
N#Cc1ccc(/C=N/N)cc1,104.4
N#Cc1ccnc(C2CC2)n1,108.5
N#Cc1nccc(C2CC2)n1,110.8
N#C/C=N\Cc1ccncc1,114.6
[N-]=[N+]=N/C=C/c1ccccc1,199.7
C#CCc1cc(CC#N)[nH]n1,229.5

C7H12O4 (±2 kJ/mol):

isomer,ΔH relative to the lowest isomer listed (kJ/mol)
CC[C@H](O)C(=O)COC(C)=O,0.0
CC(=O)CCC(=O)[C@H](O)CO,22.6
CC(=O)CC(=O)[C@H](O)CCO,34.9
CC(=O)[C@H](O)C(=O)CCCO,37.7
C=CC[C@](O)(OC)OC(C)=O,42.8
CO[C@](O)(C[C@@H]1CO1)[C@H]1CO1,279.3

C6H9NO2 (±0.8 kJ/mol):

isomer,ΔH relative to the lowest isomer listed (kJ/mol)
C[C@H](C=O)/C=C\C(N)=O,0.0
C[C@H](C=O)/C=C/C(N)=O,0.1

C8H13N5O2S2 (±3 kJ/mol):

isomer,ΔH relative to the lowest isomer listed (kJ/mol)
NNc1ncncc1NS(=O)(=O)[C@H]1CCCS1,0.0
CS(=O)(=O)[C@H]1NCSC[C@H]1Nc1cncnn1,66.9

C4H10FP (±1.2 kJ/mol):

isomer,ΔH relative to the lowest isomer listed (kJ/mol)
CC(C)C[P@H]F,0.0
C[C@H](F)P(C)C,60.5
CP(C)CCF,66.5
CC(C)[P@H]CF,102.3

C13H20N2O5 (±1.3 kJ/mol):

isomer,ΔH relative to the lowest isomer listed (kJ/mol)
NC(=O)[C@H]1[C@H](C(=O)O)CCC[C@@H]1C(=O)O[C@H]1CCNC1,0.0
NC(=O)[C@H]1[C@H](C(=O)O)CCC[C@@H]1C(=O)O[C@@H]1CCNC1,0.7
NC(=O)[C@H]1[C@H](C(=O)O)CCC[C@H]1C(=O)O[C@@H]1CCNC1,3.9
NC(=O)[C@H]1[C@H](C(=O)O)CCC[C@H]1C(=O)O[C@H]1CCNC1,10.0